**Geometry of C/C=C\[C@H](O)[S@@](C)=O, C5H10O2S, calculated (isolated molecules, Å, at the energy minimum)**

18
C5H10O2S
C 0.5591 0.9500 0.1620
H 3.0643 -0.4505 1.6762
H 1.8734 -1.3547 0.7362
C 0.2818 0.0171 -0.9617
H -0.5070 0.0702 -2.6896
C -2.3435 0.1060 -0.1479
H 1.4065 1.4465 1.9846
C 1.2970 0.6677 1.2393
H 1.1066 -0.6780 -1.1427
S -1.1302 -1.1339 -0.6042
H 1.6158 -1.0623 2.4503
H -3.3006 -0.4085 -0.1313
H -2.3436 0.8886 -0.9032
C 1.9976 -0.6215 1.5290
H -2.1081 0.4997 0.8380
O -1.5028 -1.5758 -1.9823
O -0.0593 0.7173 -2.1167
H 0.0931 1.9221 0.0640

Rotational constants (GHz): 2.678, 1.130, 1.058